Reaction thermochemistry, calculated (gas phase, 298.15 K, ±0.03 eV):

| reaction | ΔH (eV) | Gibbs energy of reaction (eV) |
| --- | --- | --- |
| C#CCC(=O)c1cccc(OC)c1 + hydroxylamine (NO) = C#CCC(=NO)c1cccc(OC)c1 + water (O) | -0.424 | -0.350 |
| C#CCC(=O)c1cccc(S(C)(=O)=O)c1 + hydrogen ([H][H]) = C=CCC(=O)c1cccc(S(C)(=O)=O)c1 | -1.792 | -1.406 |
| C#CCC(=O)c1cccc([N+](=O)[O-])c1 + water (O) = C#CCC(O)(O)c1cccc([N+](=O)[O-])c1 | -0.272 | 0.238 |
| C#CCC(=O)c1ccccc1 + chlorine (ClCl) = C#CC(Cl)C(=O)c1ccccc1 + hydrogen chloride (Cl) | -1.020 | -0.988 |
| C#Cc1cccc(C(=O)CBr)c1 + methylamine (CN) = C#Cc1cccc(C(CBr)=NC)c1 + water (O) | -0.074 | -0.015 |
| C#Cc1cccc(C(=O)CC(=O)O)c1 + water (O) = C#Cc1cccc(C(O)(O)CC(=O)O)c1 | -0.331 | 0.184 |
| C#Cc1cccc(C(=O)CC(C)=O)c1 + nitric acid (O[N+](=O)[O-]) = C#Cc1cc(C(=O)CC(C)=O)cc([N+](=O)[O-])c1 + water (O) | -1.222 | -1.158 |
| C#Cc1cccc(C(=O)CC(C)C)c1 + nitric acid (O[N+](=O)[O-]) = C#Cc1cc(C(=O)CC(C)C)cc([N+](=O)[O-])c1 + water (O) | -1.251 | -1.185 |